Bond lengths and angles (computed, isolated molecules, atoms numbered as in the SMILES, hydrogens last):

**FC(F)(F)OC/C=C/CCl**

{"bond": "F1-C2", "length_angstrom": 1.320}
{"bond": "C2-F3", "length_angstrom": 1.339}
{"bond": "C2-F4", "length_angstrom": 1.339}
{"bond": "C2-O5", "length_angstrom": 1.337}
{"bond": "O5-C6", "length_angstrom": 1.443}
{"bond": "C6-C7", "length_angstrom": 1.487}
{"bond": "C7=C8", "length_angstrom": 1.332}
{"bond": "C8-C9", "length_angstrom": 1.486}
{"bond": "C9-Cl10", "length_angstrom": 1.794}
{"bond": "C6-H11", "length_angstrom": 1.090}
{"bond": "C6-H12", "length_angstrom": 1.089}
{"bond": "C7-H13", "length_angstrom": 1.084}
{"bond": "C8-H14", "length_angstrom": 1.084}
{"bond": "C9-H15", "length_angstrom": 1.085}
{"bond": "C9-H16", "length_angstrom": 1.086}

{"angle": "F1-C2-F3", "value_degrees": 108.3}
{"angle": "F1-C2-F4", "value_degrees": 108.3}
{"angle": "F1-C2-O5", "value_degrees": 108.4}
{"angle": "F3-C2-F4", "value_degrees": 106.4}
{"angle": "F3-C2-O5", "value_degrees": 112.7}
{"angle": "F4-C2-O5", "value_degrees": 112.5}
{"angle": "C2-O5-C6", "value_degrees": 114.8}
{"angle": "O5-C6-C7", "value_degrees": 107.1}
{"angle": "C6-C7-C8", "value_degrees": 122.7}
{"angle": "C7-C8-C9", "value_degrees": 123.1}
{"angle": "C8-C9-Cl10", "value_degrees": 110.5}

**FC(F)(F)OC/C=C\CCl**

{"bond": "F1-C2", "length_angstrom": 1.339}
{"bond": "C2-F3", "length_angstrom": 1.340}
{"bond": "C2-F4", "length_angstrom": 1.319}
{"bond": "C2-O5", "length_angstrom": 1.337}
{"bond": "O5-C6", "length_angstrom": 1.445}
{"bond": "C6-C7", "length_angstrom": 1.489}
{"bond": "C7=C8", "length_angstrom": 1.334}
{"bond": "C8-C9", "length_angstrom": 1.488}
{"bond": "C9-Cl10", "length_angstrom": 1.795}
{"bond": "C6-H11", "length_angstrom": 1.087}
{"bond": "C6-H12", "length_angstrom": 1.090}
{"bond": "C7-H13", "length_angstrom": 1.082}
{"bond": "C8-H14", "length_angstrom": 1.083}
{"bond": "C9-H15", "length_angstrom": 1.086}
{"bond": "C9-H16", "length_angstrom": 1.083}

{"angle": "F1-C2-F3", "value_degrees": 106.4}
{"angle": "F1-C2-F4", "value_degrees": 108.3}
{"angle": "F1-C2-O5", "value_degrees": 112.7}
{"angle": "F3-C2-F4", "value_degrees": 108.4}
{"angle": "F3-C2-O5", "value_degrees": 112.5}
{"angle": "F4-C2-O5", "value_degrees": 108.5}
{"angle": "C2-O5-C6", "value_degrees": 114.7}
{"angle": "O5-C6-C7", "value_degrees": 106.9}
{"angle": "C6-C7-C8", "value_degrees": 126.0}
{"angle": "C7-C8-C9", "value_degrees": 126.3}
{"angle": "C8-C9-Cl10", "value_degrees": 110.2}

**C=C(C)CC(=O)N(C)CC1CC1**

{"bond": "C1=C2", "length_angstrom": 1.334}
{"bond": "C2-C3", "length_angstrom": 1.499}
{"bond": "C2-C4", "length_angstrom": 1.509}
{"bond": "C4-C5", "length_angstrom": 1.522}
{"bond": "C5=O6", "length_angstrom": 1.225}
{"bond": "C5-N7", "length_angstrom": 1.362}
{"bond": "N7-C8", "length_angstrom": 1.449}
{"bond": "N7-C9", "length_angstrom": 1.458}
{"bond": "C9-C10", "length_angstrom": 1.505}
{"bond": "C10-C11", "length_angstrom": 1.502}
{"bond": "C11-C12", "length_angstrom": 1.505}
{"bond": "C12-C10", "length_angstrom": 1.503}
{"bond": "C1-H13", "length_angstrom": 1.082}
{"bond": "C1-H14", "length_angstrom": 1.081}
{"bond": "C3-H15", "length_angstrom": 1.088}
{"bond": "C3-H16", "length_angstrom": 1.091}
{"bond": "C3-H17", "length_angstrom": 1.091}
{"bond": "C4-H18", "length_angstrom": 1.089}
{"bond": "C4-H19", "length_angstrom": 1.089}
{"bond": "C8-H20", "length_angstrom": 1.084}
{"bond": "C8-H21", "length_angstrom": 1.092}
{"bond": "C8-H22", "length_angstrom": 1.090}
{"bond": "C9-H23", "length_angstrom": 1.092}
{"bond": "C9-H24", "length_angstrom": 1.087}
{"bond": "C10-H25", "length_angstrom": 1.082}
{"bond": "C11-H26", "length_angstrom": 1.079}
{"bond": "C11-H27", "length_angstrom": 1.080}
{"bond": "C12-H28", "length_angstrom": 1.080}
{"bond": "C12-H29", "length_angstrom": 1.079}

{"angle": "C1-C2-C3", "value_degrees": 122.4}
{"angle": "C1-C2-C4", "value_degrees": 121.6}
{"angle": "C3-C2-C4", "value_degrees": 116.0}
{"angle": "C2-C4-C5", "value_degrees": 111.8}
{"angle": "C4-C5-O6", "value_degrees": 120.0}
{"angle": "C4-C5-N7", "value_degrees": 117.9}
{"angle": "O6-C5-N7", "value_degrees": 122.1}
{"angle": "C5-N7-C8", "value_degrees": 124.4}
{"angle": "C5-N7-C9", "value_degrees": 118.3}
{"angle": "C8-N7-C9", "value_degrees": 116.0}
{"angle": "N7-C9-C10", "value_degrees": 112.9}
{"angle": "C9-C10-C11", "value_degrees": 118.6}
{"angle": "C9-C10-C12", "value_degrees": 118.3}
{"angle": "C11-C10-C12", "value_degrees": 60.1}

**O=[N+]([O-])[C@@H]1CCN(CO)C1**

{"bond": "O1=N2", "length_angstrom": 1.222}
{"bond": "N2-O3", "length_angstrom": 1.221}
{"bond": "N2-C4", "length_angstrom": 1.499}
{"bond": "C4-C5", "length_angstrom": 1.535}
{"bond": "C5-C6", "length_angstrom": 1.522}
{"bond": "C6-N7", "length_angstrom": 1.458}
{"bond": "N7-C8", "length_angstrom": 1.434}
{"bond": "C8-O9", "length_angstrom": 1.422}
{"bond": "N7-C10", "length_angstrom": 1.459}
{"bond": "C10-C4", "length_angstrom": 1.538}
{"bond": "C4-H11", "length_angstrom": 1.083}
{"bond": "C5-H12", "length_angstrom": 1.088}
{"bond": "C5-H13", "length_angstrom": 1.086}
{"bond": "C6-H14", "length_angstrom": 1.089}
{"bond": "C6-H15", "length_angstrom": 1.098}
{"bond": "C8-H16", "length_angstrom": 1.091}
{"bond": "C8-H17", "length_angstrom": 1.087}
{"bond": "O9-H18", "length_angstrom": 0.959}
{"bond": "C10-H19", "length_angstrom": 1.088}
{"bond": "C10-H20", "length_angstrom": 1.095}

{"angle": "O1-N2-O3", "value_degrees": 125.2}
{"angle": "O1-N2-C4", "value_degrees": 117.4}
{"angle": "O3-N2-C4", "value_degrees": 117.4}
{"angle": "N2-C4-C5", "value_degrees": 111.2}
{"angle": "N2-C4-C10", "value_degrees": 108.9}
{"angle": "C5-C4-C10", "value_degrees": 105.2}
{"angle": "C4-C5-C6", "value_degrees": 103.7}
{"angle": "C5-C6-N7", "value_degrees": 101.7}
{"angle": "C6-N7-C8", "value_degrees": 116.1}
{"angle": "C6-N7-C10", "value_degrees": 105.5}
{"angle": "C8-N7-C10", "value_degrees": 114.5}
{"angle": "N7-C8-O9", "value_degrees": 115.4}
{"angle": "N7-C10-C4", "value_degrees": 103.5}